Effects of one substituent (calculated, isolated molecules, 298.15 K, from a machine-learned potential, ±2 kJ/mol)

Bond dissociation enthalpy

substituent	molecule	product	bond dissociation enthalpy (kJ/mol)
formyl	CCCNC(=O)c1cccc(C=O)c1	CCCNC(=O)c1[c]c(C=O)ccc1 + [H]	468
hydroxy	CCCNC(=O)c1cccc(O)c1	CCCNC(=O)c1[c]c(O)ccc1 + [H]	471
acetamido	CCCNC(=O)c1cccc(NC(C)=O)c1	CCCNC(=O)c1[c]c(NC(C)=O)ccc1 + [H]	460
trifluoromethyl	CCCNC(=O)c1cccc(C(F)(F)F)c1	CCCNC(=O)c1[c]c(C(F)(F)F)ccc1 + [H]	469
amino	CCCNC(=O)c1cccc(N)c1	CCCNC(=O)c1[c]c(N)ccc1 + [H]	469
fluoro	CCCNC(=O)c1cccc(F)c1	CCCNC(=O)c1[c]c(F)ccc1 + [H]	475
methyl	CCCNC(=O)c1cccc(C)c1	CCCNC(=O)c1[c]c(C)ccc1 + [H]	463
methoxycarbonyl	CCCNC(=O)c1cccc(C(=O)OC)c1	CCCNC(=O)c1[c]c(C(=O)OC)ccc1 + [H]	471

Deprotonation enthalpy

substituent	molecule	product	deprotonation enthalpy (kJ/mol)
amino	NCC(=O)CCl	N[CH-]C(=O)CCl	1483
methylthio	CSCC(=O)CCl	CS[CH-]C(=O)CCl	1456
fluoro	O=C(CF)CCl	O=C([CH-]F)CCl	1489
ethynyl	C#CCC(=O)CCl	C#C[CH-]C(=O)CCl	1430
trifluoromethyl	O=C(CCl)CC(F)(F)F	O=C([CH-]C(F)(F)F)CCl	1428
nitro	O=C(CCl)C[N+](=O)[O-]	O=C([CH-][N+](=O)[O-])CCl	1355
carbamoyl	NC(=O)CC(=O)CCl	NC(=O)[CH-]C(=O)CCl	1390
mercapto	O=C(CS)CCl	O=C([CH-]S)CCl	1451

Hydrogenation of the C#C bond to C=C with [H][H]

substituent	molecule	product	reaction enthalpy (kJ/mol)
2-furyl	O=C(O)CC#CCc1ccco1	O=C(O)CC=CCc1ccco1	-171
methyl	CCC#CCC(=O)O	CCC=CCC(=O)O	-170
2-oxopropyl	CC(=O)CCC#CCC(=O)O	CC(=O)CCC=CCC(=O)O	-170
dimethylamino	CN(C)CC#CCC(=O)O	CN(C)CC=CCC(=O)O	-183
H	CC#CCC(=O)O	CC=CCC(=O)O	-169
acetamido	CC(=O)NCC#CCC(=O)O	CC(=O)NCC=CCC(=O)O	-183
vinyl	C=CCC#CCC(=O)O	C=CCC=CCC(=O)O	-168
mercapto	O=C(O)CC#CCS	O=C(O)CC=CCS	-181